## Reaction energies, calculated (gas phase, 298.15 K, machine-learned potential, ±0.6 kcal/mol)

reaction: heat of reaction (kcal/mol); Gibbs energy of reaction (kcal/mol); log10 K
C=CC1CCC(C)CC1 + chlorine, ClCl ⇌ C=CC1CCC(C)(Cl)CC1 + hydrogen chloride, Cl: -34.1; -33.1; 24.3